Calculated bonds broken and formed (isolated molecules, 298.15 K, bond dissociation enthalpies in kJ/mol, ±2 kJ/mol)

COC(O)Cc1ccc(Cl)cc1 + hydrogen peroxide, OO -> COC(O)(O)Cc1ccc(Cl)cc1 + water, O
Broken: C-H in COC(O)Cc1ccc(Cl)cc1 410, O-O in hydrogen peroxide, OO 210
Formed: C-O in COC(O)(O)Cc1ccc(Cl)cc1 438, H-O in water, O 496
ΔH = 620 - 934 = -314 kJ/mol

COCC(O)(CC(C)C)OC + hydrogen sulfide, S -> COCC(O)(S)OC + isobutane, CC(C)C
Broken: C-C in COCC(O)(CC(C)C)OC 356, S-H in hydrogen sulfide, S 380
Formed: C-S in COCC(O)(S)OC 300, C-H in isobutane, CC(C)C 426
ΔH = 736 - 726 = 10 kJ/mol

COCC(O)(OC)OC + chlorine, ClCl -> hydrogen chloride, Cl + COCC(O)(OC)OCCl
Broken: H-C in COCC(O)(OC)OC 404, Cl-Cl in chlorine, ClCl 242
Formed: H-Cl in hydrogen chloride, Cl 431, C-Cl in COCC(O)(OC)OCCl 343
ΔH = 646 - 774 = -128 kJ/mol

COCC(O)OC + hydrogen peroxide, OO -> COC(O)CO + methyl hydroperoxide, COO
Broken: C-O in COCC(O)OC 362, O-O in hydrogen peroxide, OO 210
Formed: C-O in COC(O)CO 408, O-O in methyl hydroperoxide, COO 184
ΔH = 572 - 592 = -20 kJ/mol